Computed proton affinities of NCC(=O)C=C(O)c1ccc(Cl)cc1 (gas phase, 298.15 K, machine-learned potential, ±0.6 kcal/mol):

ion formed: atom, proton affinity (kcal/mol)
- [NH3+]CC(=O)C=C(O)c1ccc(Cl)cc1: N, 222.5
- NCC(=[OH+])C=C(O)c1ccc(Cl)cc1: O, 216.5